# Bonds broken and formed, computed (isolated molecules, 298.15 K, bond dissociation enthalpies in kJ/mol, ±3 kJ/mol)

N#CC1CCC(c2ccc(C(F)(F)F)cc2)CC1 + C -> Cc1ccc(C(F)(F)F)cc1 + N#CC1CCCCC1
Broken: C-C in N#CC1CCC(c2ccc(C(F)(F)F)cc2)CC1 430.3, C-H in C 438.0
Formed: C-C in Cc1ccc(C(F)(F)F)cc1 434.9, C-H in N#CC1CCCCC1 415.1
ΔH = 868.3 - 850.0 = 18.3 kJ/mol

N#CC1CCC(c2ccc(F)cc2)CC1 + [H][H] -> Fc1ccc(C2CCCCC2)cc1 + C#N
Broken: C-C in N#CC1CCC(c2ccc(F)cc2)CC1 505.0, H-H in [H][H] 435.4
Formed: C-H in Fc1ccc(C2CCCCC2)cc1 414.6, C-H in C#N 528.3
ΔH = 940.4 - 942.9 = -2.5 kJ/mol

N#CC1CCCCC1 + OO -> O + N#CC1CCC(O)CC1
Broken: H-C in N#CC1CCCCC1 415.1, O-O in OO 209.5
Formed: H-O in O 496.4, C-O in N#CC1CCC(O)CC1 402.0
ΔH = 624.6 - 898.4 = -273.8 kJ/mol